# Bond dissociation enthalpies (calculated, isolated molecules, 298.15 K, ±0.5 kcal/mol)

## C#Cc1ccc(C(=O)O)[nH]1

| bond | radicals formed | bond dissociation enthalpy (kcal/mol) |
| --- | --- | --- |
| N-H | C#CC1=CC=C(C(=O)O)[N]1 + hydrogen atom, [H] | 95.9 |
| C-O | C#Cc1ccc([C]=O)[nH]1 + hydroxyl radical, [OH] | 110.0 |
| O-H | C#Cc1ccc(C([O])=O)[nH]1 + hydrogen atom, [H] | 111.5 |
| C-C | C#Cc1cc[c][nH]1 + O=[C]O | 116.9 |
| C-H | C#Cc1[c]cc(C(=O)O)[nH]1 + hydrogen atom, [H] | 120.4 |
| C-H | C#Cc1c[c]c(C(=O)O)[nH]1 + hydrogen atom, [H] | 120.5 |
| C-H | [C]#Cc1ccc(C(=O)O)[nH]1 + hydrogen atom, [H] | 125.4 |
| C-C | [C]#C + O=C(O)c1cc[c][nH]1 | 147.1 |

## OCCCCCC1CC1

| bond | radicals formed | bond dissociation enthalpy (kcal/mol) |
| --- | --- | --- |
| C-C | [CH2]O + [CH2]CCCC1CC1 | 86.0 |
| C-C | [CH2]CCCO + [CH2]C1CC1 | 86.1 |
| C-C | [CH2]CCO + [CH2]CC1CC1 | 88.8 |
| C-C | [CH2]CO + [CH2]CCC1CC1 | 88.9 |
| C-O | hydroxyl radical, [OH] + [CH2]CCCCC1CC1 | 93.8 |
| C-H | O[CH]CCCCC1CC1 + hydrogen atom, [H] | 95.1 |
| C-H | OCCCC[CH]C1CC1 + hydrogen atom, [H] | 97.0 |
| C-C | [CH2]CCCCO + [CH]1CC1 | 98.1 |
| C-H | OCC[CH]CCC1CC1 + hydrogen atom, [H] | 98.8 |
| C-H | OCCC[CH]CC1CC1 + hydrogen atom, [H] | 98.9 |
| C-H | OC[CH]CCCC1CC1 + hydrogen atom, [H] | 99.1 |
| O-H | [O]CCCCCC1CC1 + hydrogen atom, [H] | 104.4 |
| C-H | OCCCCC[C]1CC1 + hydrogen atom, [H] | 106.2 |
| C-H | OCCCCCC1[CH]C1 + hydrogen atom, [H] | 108.7 |

## N#CCNC(=O)c1cccc(O)c1

| bond | radicals formed | bond dissociation enthalpy (kcal/mol) |
| --- | --- | --- |
| C-N | [CH2]C#N + [NH]C(=O)c1cccc(O)c1 | 83.8 |
| C-H | N#C[CH]NC(=O)c1cccc(O)c1 + hydrogen atom, [H] | 84.2 |
| O-H | N#CCNC(=O)c1cccc([O])c1 + hydrogen atom, [H] | 89.2 |
| C-N | N#CC[NH] + O=[C]c1cccc(O)c1 | 96.3 |
| C-C | N#CCN[C]=O + Oc1c[c]ccc1 | 103.0 |
| N-H | N#CC[N]C(=O)c1cccc(O)c1 + hydrogen atom, [H] | 107.2 |
| C-C | [C]#N + [CH2]NC(=O)c1cccc(O)c1 | 109.6 |
| C-H | N#CCNC(=O)c1[c]ccc(O)c1 + hydrogen atom, [H] | 111.9 |
| C-O | N#CCNC(=O)c1c[c]ccc1 + hydroxyl radical, [OH] | 112.3 |
| C-H | N#CCNC(=O)c1[c]c(O)ccc1 + hydrogen atom, [H] | 112.8 |
| C-H | N#CCNC(=O)c1c[c]cc(O)c1 + hydrogen atom, [H] | 113.1 |
| C-H | N#CCNC(=O)c1cc[c]c(O)c1 + hydrogen atom, [H] | 114.2 |